Calculated vibrations (gas phase, harmonic)

Sc1cccc(/C=C\c2ccc(Cl)cc2)c1, C14H11ClS

Harmonic vibrations (cm^-1): 22, 27, 50, 89, 120, 140, 168, 192, 226, 277, 319, 320, 377, 411, 417, 437, 459, 496, 517, 586, 619, 640, 686, 695, 719, 752, 758, 804, 816, 843, 857, 896, 906, 927, 945, 969, 987, 988, 991, 1014, 1034, 1108, 1119, 1123, 1131, 1177, 1188, 1198, 1231, 1254, 1295, 1312, 1333, 1343, 1424, 1443, 1457, 1510, 1530, 1608, 1615, 1637, 1642, 1682, 2715, 3144, 3164, 3179, 3181, 3186, 3187, 3195, 3204, 3212, 3214
Zero-point energy: 5.545 eV
Entropy at 298.15 K (vibrations below 60 cm^-1 counted as 60): 504.6 J/(mol K)
Rotational constants (GHz): 0.642, 0.252, 0.200

[SiH3]/C=C\c1cccc(-c2ccc(Cl)cc2)c1, C14H13ClSi

Harmonic vibrations (cm^-1): 36, 48, 52, 70, 114, 147, 170, 199, 225, 264, 277, 335, 344, 416, 418, 438, 467, 486, 510, 560, 602, 640, 652, 671, 679, 714, 730, 744, 758, 783, 823, 842, 849, 900, 929, 933, 946, 962, 969, 974, 985, 995, 1011, 1016, 1033, 1065, 1113, 1122, 1125, 1171, 1188, 1201, 1233, 1283, 1302, 1321, 1334, 1347, 1402, 1422, 1467, 1511, 1537, 1608, 1619, 1643, 1646, 1652, 2229, 2252, 2255, 3120, 3141, 3175, 3178, 3184, 3185, 3189, 3204, 3211, 3212
Zero-point energy: 5.986 eV
Entropy at 298.15 K (vibrations below 60 cm^-1 counted as 60): 512.8 J/(mol K)
Rotational constants (GHz): 0.763, 0.207, 0.167

[SiH3]/C=C/c1cccc(-c2ccccc2)c1, C14H14Si

Harmonic vibrations (cm^-1): 30, 53, 59, 86, 106, 134, 141, 212, 263, 272, 312, 361, 402, 413, 453, 513, 577, 584, 623, 628, 647, 662, 708, 711, 734, 768, 803, 825, 847, 860, 907, 912, 928, 940, 948, 955, 976, 990, 995, 1006, 1014, 1016, 1019, 1046, 1072, 1101, 1112, 1173, 1186, 1202, 1207, 1237, 1292, 1313, 1325, 1345, 1354, 1359, 1456, 1488, 1513, 1539, 1616, 1629, 1647, 1651, 1658, 2242, 2246, 2252, 3125, 3133, 3176, 3177, 3180, 3186, 3187, 3191, 3198, 3203, 3209
Zero-point energy: 6.237 eV
Entropy at 298.15 K (vibrations below 60 cm^-1 counted as 60): 496.8 J/(mol K)
Rotational constants (GHz): 0.946, 0.248, 0.202